Distorted molecules: computed forces (eV/Å, ±0.009) and positions (Å); atoms in the order of the SMILES, hydrogens last

# O=NOCCCCO

Energy above the relaxed shape: 2.035 eV

{"atoms": ["O", "N", "O", "C", "C", "C", "C", "O", "H", "H", "H", "H", "H", "H", "H", "H", "H"],
 "forces": [[1.121, 0.129, -0.675], [-2.204, -0.64, 0.527], [0.846, -1.112, -0.478], [-1.526, 4.172, -2.151], [1.435, 3.827, 8.302], [1.343, -0.989, 0.249], [3.421, 0.584, 0.063], [0.372, -1.436, 3.599], [0.038, -1.189, 1.089], [-0.414, 0.541, 0.225], [0.052, -4.726, -4.317], [0.589, -0.19, -2.249], [0.236, -0.377, -1.757], [-1.472, 0.207, 1.752], [-1.662, 0.259, -2.018], [-1.447, -0.757, -0.641], [-0.73, 1.697, -1.519]],
 "positions": [[-2.532, 2.731, 1.463], [-2.306, 2.093, 0.483], [-1.05, 2.142, -0.008], [-0.96, 1.016, -1.027], [-0.498, -0.229, -0.51], [0.902, 0.003, 0.13], [1.393, -1.331, 0.7], [1.538, -2.224, -0.486], [-0.416, 1.56, -1.862], [-1.947, 0.844, -1.447], [-0.416, -0.87, -1.216], [-1.133, -0.479, 0.445], [0.839, 0.696, 1.037], [1.687, 0.252, -0.705], [2.45, -1.245, 1.294], [0.891, -1.663, 1.602], [1.868, -3.074, -0.036]]}

# NC/C=C/C(=O)Cc1ccc(F)cc1

Energy above the relaxed shape: 1.206 eV

{"atoms": ["N", "C", "C", "C", "C", "O", "C", "C", "C", "C", "C", "F", "C", "C", "H", "H", "H", "H", "H", "H", "H", "H", "H", "H", "H", "H"],
 "forces": [[-0.019, 0.903, 1.916], [-1.758, -0.768, 0.925], [2.448, -3.113, -2.189], [-2.139, 4.177, 2.748], [-0.051, -1.919, -1.742], [-0.71, 2.016, 1.197], [2.111, 0.794, 0.146], [-1.887, -0.151, -1.343], [-1.877, -2.475, -0.386], [4.298, 3.088, 0.975], [-3.141, -0.779, 0.028], [0.205, -0.1, -0.024], [-1.338, 1.608, 2.126], [-0.546, -2.133, -1.886], [-0.603, -0.704, -0.398], [0.16, 0.441, -0.769], [0.735, 0.48, -0.193], [0.777, -0.334, -0.337], [-0.776, 0.895, 1.012], [1.086, -1.587, -1.949], [1.054, -0.106, -0.416], [-0.396, 0.112, 1.743], [0.467, 0.195, -0.194], [0.582, -1.369, -1.587], [1.687, 0.279, -0.163], [-0.369, 0.548, 0.759]],
 "positions": [[1.234, 2.326, -2.423], [0.758, 3.316, -1.427], [0.456, 2.686, -0.051], [0.802, 1.376, 0.23], [0.513, 0.891, 1.627], [-0.044, 1.478, 2.499], [0.779, -0.577, 1.846], [-0.027, -1.477, 1.079], [0.461, -2.173, 0.001], [-0.424, -3.111, -0.704], [-1.702, -3.084, -0.435], [-2.572, -3.816, -1.171], [-2.248, -2.348, 0.578], [-1.41, -1.5, 1.353], [0.466, 1.725, -2.602], [1.479, 2.781, -3.268], [1.469, 4.089, -1.238], [-0.209, 3.841, -1.669], [0.132, 3.294, 0.733], [1.225, 0.724, -0.424], [1.805, -0.758, 1.619], [0.711, -0.834, 2.857], [1.504, -2.206, -0.222], [-0.019, -3.551, -1.541], [-3.369, -2.436, 0.75], [-1.814, -0.917, 2.133]]}

# C[S@](=O)/N=C\C=C/Cl

Energy above the relaxed shape: 0.386 eV

{"atoms": ["C", "S", "O", "N", "C", "C", "C", "Cl", "H", "H", "H", "H", "H", "H"],
 "forces": [[0.191, 0.107, 0.474], [-1.454, 1.12, -2.422], [1.544, -0.6, 2.216], [0.169, -0.297, 0.02], [-0.655, 0.046, 0.756], [-0.831, 0.699, -1.258], [1.561, -1.97, 1.913], [-1.069, -0.272, -0.378], [0.096, -0.179, 0.828], [0.06, -0.091, -0.052], [-0.287, 0.003, -1.348], [-0.012, 0.012, -0.429], [1.147, 0.635, 0.376], [-0.458, 0.789, -0.697]],
 "positions": [[0.057, -2.664, 0.819], [-0.876, -1.157, 1.051], [-1.772, -0.986, -0.195], [0.493, -0.167, 1.025], [0.696, 0.862, 0.276], [-0.219, 1.44, -0.701], [-0.013, 2.626, -1.358], [1.48, 3.543, -1.1], [0.537, -2.592, -0.176], [-0.702, -3.443, 0.819], [0.696, -2.76, 1.742], [1.596, 1.409, 0.555], [-1.162, 0.88, -0.944], [-0.693, 2.952, -2.09]]}